# Geometry, calculated (gas phase, Å, at the energy minimum)

12
C4H3ClN2O2
H -1.86 -1.18 -1.23
C -0.23 -0.21 -0.14
H 1.84 0.23 1.29
N -1.72 0.98 -1.31
N 1.65 -0.75 1.24
H 2.24 -1.41 1.71
Cl -0.76 3.42 -0.83
C 0.60 -1.23 0.53
O 0.32 -2.41 0.44
O 0.10 1.12 -0.02
C -1.33 -0.30 -0.92
C -0.85 1.74 -0.75

Structure: NC(=O)c1cnc(Cl)o1

35
C11H16ClN3O3S
H 0.50 1.21 1.66
H 1.79 0.93 2.84
O 1.43 2.18 -1.07
N -4.40 0.91 -2.08
H -0.72 -0.97 1.48
O -1.28 -1.05 0.63
H 1.70 -2.52 2.92
Cl 3.59 1.25 0.87
H 3.47 -1.06 2.26
C -2.29 -0.21 0.64
H -0.27 1.46 -2.87
C -3.39 0.43 -2.81
C 1.64 -0.12 -0.48
C -2.37 -0.12 -2.00
N -4.03 0.67 -0.82
H 1.10 0.37 -3.06
H 2.47 -0.26 -1.17
C 0.72 0.95 -1.03
C 2.23 0.07 0.92
H 0.83 2.87 -1.37
H 0.99 -2.54 1.32
C 1.24 0.49 2.01
H -3.42 0.49 -3.88
S -0.87 -0.83 -2.56
C 0.24 0.60 -2.43
C 2.74 -1.26 1.48
O -2.74 0.34 1.63
C -2.84 0.05 -0.70
H 0.38 -0.77 3.39
C 1.49 -1.91 2.05
H -4.62 0.96 -0.05
H 3.22 -1.86 0.71
N 0.58 -0.78 2.41
H -0.16 1.06 -0.38
H 1.06 -1.05 -0.47

Structure: O=C(O)c1[nH]ncc1SC[C@H](O)C[C@]1(Cl)CCNC1

43
C14H20N4O2S3
H 2.53 2.47 0.07
C 1.73 -0.26 -2.85
O 0.65 -2.31 -1.08
H 0.24 1.92 -0.25
H 1.44 0.18 3.07
H 3.40 0.65 -3.85
C 0.11 0.89 -4.78
H -3.15 -1.63 2.65
H -1.87 0.55 4.27
N -0.78 -0.48 -0.31
H -1.55 -0.08 -3.79
C 2.33 0.51 -3.83
C -1.40 -0.43 4.14
C 0.71 0.97 2.87
H -0.33 -2.41 1.52
H -2.55 -1.32 1.04
H 0.58 -1.99 2.97
N -0.57 1.52 -5.80
H -1.60 0.07 -0.48
C -0.42 -2.07 2.55
H -0.48 -0.45 4.71
H -2.07 -1.18 4.57
C 1.50 1.09 -4.80
H 2.33 -0.73 -2.09
N 0.90 1.17 -0.08
S 1.57 2.42 2.25
C -1.18 -0.75 2.65
H 2.74 0.88 0.83
C -0.49 0.10 -3.79
N 0.18 2.18 -6.58
C -2.58 -0.92 2.05
C 0.22 0.07 0.59
H -1.12 1.25 1.80
H 0.96 -0.71 0.75
S 1.84 2.08 -6.14
O -1.62 -1.93 -2.06
C -0.41 0.43 1.96
H 0.30 1.28 3.82
S -0.38 -1.44 -1.56
C 2.03 1.69 0.65
H -3.13 0.02 2.04
C 0.34 -0.45 -2.83
H -0.95 -2.84 3.12

Structure: CC(C)(C)[C@H]1CSCN[C@@H]1NS(=O)(=O)c1ccc2snnc2c1

20
C7H11NO
H -2.18 -2.86 -0.98
C 0.19 1.23 0.96
H -0.21 1.88 -1.12
C -1.37 0.22 -0.68
C 1.70 1.24 0.86
H -0.04 -1.50 -2.43
H -3.28 -0.57 -0.81
H -0.12 0.41 1.61
H 3.51 1.34 2.00
C -0.49 1.14 -0.38
O 2.27 1.27 -0.20
C -2.22 -0.73 -0.99
H 2.07 1.98 2.84
H -2.34 -2.15 -2.56
H 2.27 0.24 2.66
C -1.82 -2.05 -1.61
H 0.11 -2.18 -0.97
C 2.44 1.20 2.17
H -0.10 2.15 1.48
N -0.40 -2.25 -1.85

Structure: CC(=O)CC=C=CCN

18
C8H5BrN2O2
C 0.34 -0.70 0.73
H -0.70 1.88 -2.06
C -3.04 0.41 0.85
C -0.94 -0.18 0.65
H 1.62 0.97 -1.95
C 1.25 -0.26 -0.23
C 0.88 0.67 -1.23
N -2.07 -0.38 1.41
H 0.66 -1.40 1.48
O 3.43 -0.33 -1.13
O 3.01 -1.58 0.68
C -0.41 1.17 -1.30
Br -4.75 0.43 1.58
H -2.19 -0.98 2.20
C -1.33 0.74 -0.34
N -2.66 1.09 -0.18
C 2.62 -0.80 -0.16
H 4.29 -0.75 -0.98

Structure: O=C(O)c1ccc2nc(Br)[nH]c2c1

17
C4H9NO2S
C -1.33 -0.09 1.77
C 2.09 -1.09 -0.89
N 0.11 0.31 -0.95
H -2.05 -0.66 2.35
H -1.20 1.89 -1.31
H -0.25 1.98 0.20
C 1.31 0.08 -0.35
S -2.21 0.57 0.36
H 2.87 -0.72 -1.55
H 1.46 -1.79 -1.44
H -0.93 0.73 2.37
H 2.57 -1.61 -0.06
H -0.53 -0.74 1.42
O -2.58 -0.59 -0.49
H -0.30 -0.42 -1.51
O 1.75 0.80 0.53
C -0.78 1.32 -0.48

Structure: CC(=O)NC[S@](C)=O